Reaction enthalpies from bond strengths, computed (isolated molecules, 298.15 K, bond dissociation enthalpies in kcal/mol, from a machine-learned potential, ±0.5 kcal/mol)

Cc1nc(C(C)(C)C)co1 + hydrogen chloride (Cl) → chloromethane (CCl) + CC(C)(C)c1cocn1
Broken: C-C in Cc1nc(C(C)(C)C)co1 113.0, Cl-H in hydrogen chloride (Cl) 103.0
Formed: C-Cl in chloromethane (CCl) 83.6, C-H in CC(C)(C)c1cocn1 118.4
ΔH = 216.0 - 202.0 = 14.0 kcal/mol